Reaction energies, computed (gas phase, 298.15 K, ±0.7 kcal/mol)

| reaction | type | ΔH (kcal/mol) |
| --- | --- | --- |
| COC(=O)C1CC(O)C(=O)O1 + C ⇌ CC1CC(O)C(=O)O1 + COC=O | exchange of groups with methane | 3.6 |
| COC(=O)C1CC(O)C(=O)O1 + ClCl ⇌ O=C1OC(C(=O)OCCl)CC1O + Cl | chlorination of a saturated carbon | -27.8 |
| COC(=O)C1CC(O)C(=O)O1 ⇌ COC(=O)C1C=CC(=O)O1 + O | loss of water | 7.4 |
| COC(=O)C1CC(O)C(=O)O1 + O ⇌ CO + O=C1OC(C(=O)O)CC1O | hydrolysis of the C(=O)-O bond | 5.6 |
| COC(=O)C1CC(O)C(=O)O1 + ClCl ⇌ COC(=O)C1OC(=O)C(O)C1Cl + Cl | chlorination of a saturated carbon | -25.6 |
| COC(=O)C1CC(O)C(=O)O1 ⇌ COC(=O)C1CC(=O)C(=O)O1 + [H][H] | loss of hydrogen from the alcohol | 23.7 |
| COC(=O)C1CC(O)OC1=O ⇌ COC(=O)C1CC(=O)OC1=O + [H][H] | loss of hydrogen from the alcohol | 12.0 |
| COC(=O)C1CC(O)OC1=O ⇌ COC(=O)C1C=COC1=O + O | loss of water | 21.0 |
| COC(=O)C1CC(O)OC1=O + C ⇌ CC1CC(O)OC1=O + COC=O | exchange of groups with methane | 7.9 |
| COC(=O)C1CC(O)OC1=O + ClCl ⇌ COC(=O)C1CC(O)(Cl)OC1=O + Cl | chlorination of a saturated carbon | -29.4 |
| COC(=O)C1CC(O)OC1=O + ClCl ⇌ COC(=O)C1(Cl)CC(O)OC1=O + Cl | chlorination of a saturated carbon | -20.7 |
| COC(=O)C1CC(O)OC1=O + O ⇌ CO + O=C(O)C1CC(O)OC1=O | hydrolysis of the C(=O)-O bond | 6.0 |
| COC(=O)C1CC(OC)C(=O)O1 + C ⇌ COC1CC(C)OC1=O + COC=O | exchange of groups with methane | 3.8 |
| COC(=O)C1CC(OC)C(=O)O1 + ClCl ⇌ COC(=O)C1OC(=O)C(OC)C1Cl + Cl | chlorination of a saturated carbon | -27.1 |
| COC(=O)C1CC(OC)C(=O)O1 + O ⇌ CO + COC1CC(C(=O)O)OC1=O | hydrolysis of the C(=O)-O bond | 5.6 |
| COC(=O)C1CC(OC)C(=O)O1 + ClCl ⇌ COC(=O)C1(Cl)CC(OC)C(=O)O1 + Cl | chlorination of a saturated carbon | -27.8 |
| COC(=O)C1CC(OC)OC1=O + ClCl ⇌ COC(=O)C1CC(Cl)(OC)OC1=O + Cl | chlorination of a saturated carbon | -30.8 |
| COC(=O)C1CC(OC)OC1=O + ClCl ⇌ COC(=O)C1CC(OCCl)OC1=O + Cl | chlorination of a saturated carbon | -30.8 |
| COC(=O)C1CC(OC)OC1=O + O ⇌ CO + COC1CC(C(=O)O)C(=O)O1 | hydrolysis of the C(=O)-O bond | 4.6 |
| COC(=O)C1CC(OC)OC1=O + C ⇌ COC1CC(C)C(=O)O1 + COC=O | exchange of groups with methane | 6.5 |
| COC(=O)C1CC(S(C)(=O)=O)C(=O)O1 + C ⇌ CC1CC(S(C)(=O)=O)C(=O)O1 + COC=O | exchange of groups with methane | 3.1 |
| COC(=O)C1CC(S(C)(=O)=O)C(=O)O1 + ClCl ⇌ COC(=O)C1CC(S(=O)(=O)CCl)C(=O)O1 + Cl | chlorination of a saturated carbon | -22.7 |
| COC(=O)C1CC(S(C)(=O)=O)C(=O)O1 + O ⇌ CO + CS(=O)(=O)C1CC(C(=O)O)OC1=O | hydrolysis of the C(=O)-O bond | 5.8 |
| COC(=O)C1CC(S(C)(=O)=O)C(=O)O1 + ClCl ⇌ COC(=O)C1(Cl)CC(S(C)(=O)=O)C(=O)O1 + Cl | chlorination of a saturated carbon | -26.6 |
| COC(=O)C1CC(S(C)(=O)=O)OC1=O + C ⇌ CC1CC(S(C)(=O)=O)OC1=O + COC=O | exchange of groups with methane | 6.1 |
| COC(=O)C1CC(S(C)(=O)=O)OC1=O + ClCl ⇌ COC(=O)C1(Cl)CC(S(C)(=O)=O)OC1=O + Cl | chlorination of a saturated carbon | -20.7 |
| COC(=O)C1CC(S(C)(=O)=O)OC1=O + ClCl ⇌ COC(=O)C1C(=O)OC(S(C)(=O)=O)C1Cl + Cl | chlorination of a saturated carbon | -24.0 |
| COC(=O)C1CC(S(C)(=O)=O)OC1=O + O ⇌ CO + CS(=O)(=O)C1CC(C(=O)O)C(=O)O1 | hydrolysis of the C(=O)-O bond | 5.6 |
| COC(=O)C1CC(S)OC1=O + C ⇌ CC1CC(S)OC1=O + COC=O | exchange of groups with methane | 6.1 |
| COC(=O)C1CC(S)OC1=O + O ⇌ CO + O=C(O)C1CC(S)OC1=O | hydrolysis of the C(=O)-O bond | 4.8 |
| COC(=O)C1CC(S)OC1=O + ClCl ⇌ O=C(OCCl)C1CC(S)OC1=O + Cl | chlorination of a saturated carbon | -27.7 |
| COC(=O)C1CC(S)OC1=O + ClCl ⇌ COC(=O)C1(Cl)CC(S)OC1=O + Cl | chlorination of a saturated carbon | -22.7 |
| COC(=O)C1CC(SC)C(=O)O1 + ClCl ⇌ COC(=O)C1CC(SCCl)C(=O)O1 + Cl | chlorination of a saturated carbon | -27.1 |
| COC(=O)C1CC(SC)C(=O)O1 + OO ⇌ COC(=O)C1CC(S(C)=O)C(=O)O1 + O | oxidation of the sulfur atom with hydrogen peroxide | -50.4 |
| COC(=O)C1CC(SC)C(=O)O1 + O ⇌ CO + CSC1CC(C(=O)O)OC1=O | hydrolysis of the C(=O)-O bond | 5.6 |
| COC(=O)C1CC(SC)C(=O)O1 + C ⇌ COC=O + CSC1CC(C)OC1=O | exchange of groups with methane | 3.3 |
| COC(=O)C1CC(SC)C(=O)O1 + ClCl ⇌ COC(=O)C1OC(=O)C(SC)C1Cl + Cl | chlorination of a saturated carbon | -26.5 |